## Bond dissociation enthalpies of C#CCC(=O)OCC#N (calculated, gas phase, 298.15 K, machine-learned potential, ±0.5 kcal/mol)

bond: radicals formed | bond dissociation enthalpy (kcal/mol)
C-H: [C]#CCC(=O)OCC#N + hydrogen atom ([H]) | 134.0
C-C: [C]#C + [CH2]C(=O)OCC#N | 118.1
C-C: C#CCC(=O)O[CH2] + [C]#N | 114.0
C-O: C#CC[C]=O + N#CC[O] | 99.6
C-H: C#CCC(=O)O[CH]C#N + hydrogen atom ([H]) | 90.6
C-H: C#C[CH]C(=O)OCC#N + hydrogen atom ([H]) | 85.5
C-C: C#C[CH2] + N#CCO[C]=O | 81.4
C-O: C#CCC([O])=O + [CH2]C#N | 76.3